**Acidities of NC=CC=C=O (computed, gas phase, 298.15 K, ±0.018 eV)**

| ion formed | atom | deprotonation enthalpy (eV) |
| --- | --- | --- |
| [NH-]C=CC=C=O | N | 15.886 |